Geometry (computed, gas phase, Å, at the energy minimum)

CSC1(C)CCCC1, C7H14S:

Rotational constants (GHz): 2.462, 1.400, 1.274

22
CSC1(C)CCCC1 C7H14S
C -1.3847 2.2355 0.7539
S 0.3027 1.6392 0.5585
C 0.0782 0.1625 -0.4979
C -0.5179 0.5338 -1.8435
C 1.4732 -0.4645 -0.6115
C 1.6990 -1.2085 0.7136
C 0.2860 -1.4967 1.2760
C -0.6920 -0.9394 0.2346
H -1.3332 3.0606 1.4607
H -1.7937 2.6030 -0.1839
H -2.0344 1.4673 1.1677
H 0.1007 1.2738 -2.3491
H -0.5836 -0.3559 -2.4730
H -1.5234 0.9408 -1.7396
H 1.4459 -1.1701 -1.4455
H 2.2455 0.2734 -0.8301
H 2.2610 -0.5865 1.4074
H 2.2731 -2.1202 0.5594
H 0.1191 -2.5585 1.4487
H 0.1510 -0.9864 2.2275
H -0.9423 -1.7085 -0.5021
H -1.6300 -0.5947 0.6684

CC(C)COC(=O)CF, C6H11FO2:

Rotational constants (GHz): 2.932, 0.819, 0.681

20
CC(C)COC(=O)CF C6H11FO2
C 1.8096 1.4834 1.3540
C 1.2336 0.5815 0.2694
C 1.1422 1.3114 -1.0636
C -0.1234 0.0869 0.7175
O -0.6059 -0.8496 -0.2671
C -1.8129 -1.3430 -0.0235
O -2.5023 -1.0711 0.9262
C -2.2817 -2.3254 -1.0728
F -1.3874 -2.4855 -2.1001
H 1.1727 2.3564 1.5061
H 2.7983 1.8397 1.0695
H 1.8991 0.9605 2.3061
H 1.8823 -0.2901 0.1521
H 0.4945 2.1857 -0.9723
H 2.1258 1.6560 -1.3807
H 0.7378 0.6664 -1.8407
H -0.8375 0.9078 0.7993
H -0.0747 -0.4183 1.6817
H -2.4427 -3.2863 -0.5868
H -3.2275 -1.9663 -1.4743

CC(C)(C)Cc1cncnn1, C8H13N3:

Rotational constants (GHz): 2.479, 0.694, 0.633

24
CC(C)(C)Cc1cncnn1 C8H13N3
C 1.3510 0.3346 1.1614
C 1.1515 -0.2413 -0.2383
C 2.4287 -0.0403 -1.0503
C 0.8427 -1.7326 -0.1416
C 0.0167 0.5005 -0.9769
C -1.3213 0.4294 -0.3108
C -1.7484 1.3887 0.6178
N -2.9254 1.3048 1.2092
C -3.6493 0.2385 0.8432
N -3.3069 -0.6912 -0.0377
N -2.1164 -0.5894 -0.6317
H 1.5761 1.4022 1.1204
H 2.1849 -0.1643 1.6557
H 0.4677 0.1937 1.7853
H 2.3142 -0.4367 -2.0599
H 2.6815 1.0184 -1.1265
H 3.2662 -0.5547 -0.5780
H -0.0535 -1.9219 0.4480
H 1.6761 -2.2534 0.3312
H 0.6846 -2.1638 -1.1302
H 0.3026 1.5501 -1.0831
H -0.0838 0.0781 -1.9774
H -1.1193 2.2343 0.8691
H -4.6203 0.1164 1.3010

ClCc1ccc(-c2ccncc2)cc1, C12H10ClN:

Rotational constants (GHz): 2.278, 0.238, 0.226

24
ClCc1ccc(-c2ccncc2)cc1 C12H10ClN
Cl -2.2885 -3.8141 2.4290
C -2.5680 -3.1660 0.7754
C -1.6509 -2.0257 0.4793
C -0.4647 -2.2348 -0.2186
C 0.3911 -1.1756 -0.4903
C 0.0811 0.1155 -0.0607
C 0.9915 1.2435 -0.3424
C 1.6530 1.3600 -1.5642
C 2.4956 2.4427 -1.7793
N 2.7263 3.3996 -0.8768
C 2.0922 3.2810 0.2924
C 1.2268 2.2406 0.6034
C -1.1086 0.3214 0.6427
C -1.9655 -0.7366 0.9059
H -3.6100 -2.8637 0.7445
H -2.4094 -3.9953 0.0937
H -0.2052 -3.2334 -0.5449
H 1.3173 -1.3550 -1.0192
H 1.4967 0.6329 -2.3487
H 3.0072 2.5516 -2.7270
H 2.2909 4.0566 1.0207
H 0.7624 2.1972 1.5786
H -1.3743 1.3203 0.9604
H -2.8868 -0.5628 1.4462